Acidities, computed (isolated molecules, 298.15 K, ±0.02 eV)

COCNC(=O)CC(C)C:

| ion formed | atom | deprotonation enthalpy (eV) |
| --- | --- | --- |
| COC[N-]C(=O)CC(C)C | N | 15.372 |
| COCNC(=O)[CH-]C(C)C | C | 16.034 |

OCCC=CB(O)O:

| ion formed | atom | deprotonation enthalpy (eV) |
| --- | --- | --- |
| [O-]B(O)C=CCCO | O | 15.058 |
| [O-]CCC=CB(O)O | O | 16.053 |

CSC(=O)CC(C)C:

| ion formed | atom | deprotonation enthalpy (eV) |
| --- | --- | --- |
| CSC(=O)[CH-]C(C)C | C | 15.669 |